Computed vibrations (isolated molecules, harmonic)

Nc1cccc(F)c1/C=C\[N+](=O)[O-], C8H7FN2O2

Harmonic vibrations (cm^-1): 41, 60, 92, 154, 181, 238, 260, 295, 328, 374, 409, 485, 509, 522, 547, 596, 619, 659, 682, 690, 743, 794, 803, 820, 858, 875, 962, 979, 983, 1025, 1080, 1148, 1180, 1199, 1247, 1287, 1340, 1343, 1379, 1412, 1513, 1525, 1591, 1634, 1657, 1680, 1698, 3147, 3183, 3205, 3228, 3252, 3562, 3662
Zero-point energy: 91.1 kcal/mol
Entropy at 298.15 K (vibrations below 60 cm^-1 counted as 60): 437.3 J/(mol K)
Rotational constants (GHz): 1.463, 0.618, 0.490

CC(=O)O[C@@H]1C=C[C@@H](c2ccc(C)cc2)C=C1, C15H16O2

Harmonic vibrations (cm^-1): 20, 20, 27, 42, 59, 71, 92, 113, 175, 200, 218, 302, 335, 337, 377, 384, 413, 454, 491, 530, 543, 576, 608, 639, 648, 656, 725, 729, 768, 807, 832, 852, 873, 899, 927, 953, 960, 966, 984, 993, 1003, 1010, 1014, 1038, 1041, 1048, 1065, 1073, 1129, 1131, 1182, 1201, 1216, 1219, 1241, 1260, 1280, 1328, 1344, 1353, 1359, 1380, 1410, 1418, 1422, 1440, 1449, 1481, 1488, 1497, 1502, 1552, 1624, 1663, 1687, 1731, 1792, 3005, 3038, 3060, 3066, 3105, 3127, 3142, 3162, 3163, 3163, 3166, 3180, 3181, 3183, 3184, 3193
Zero-point energy: 171.2 kcal/mol
Entropy at 298.15 K (vibrations below 60 cm^-1 counted as 60): 544.4 J/(mol K)
Rotational constants (GHz): 1.717, 0.179, 0.173

C#CCCc1cccc(OC(F)(F)F)c1, C11H9F3O

Harmonic vibrations (cm^-1): 17, 26, 52, 65, 98, 134, 161, 254, 270, 301, 334, 346, 390, 456, 489, 509, 514, 538, 615, 634, 643, 646, 656, 700, 713, 761, 810, 837, 870, 898, 926, 939, 993, 993, 1008, 1021, 1049, 1105, 1178, 1181, 1188, 1208, 1245, 1261, 1279, 1306, 1316, 1340, 1356, 1377, 1479, 1484, 1496, 1527, 1639, 1660, 2177, 3046, 3054, 3090, 3108, 3174, 3201, 3210, 3222, 3463
Zero-point energy: 110.1 kcal/mol
Entropy at 298.15 K (vibrations below 60 cm^-1 counted as 60): 489.8 J/(mol K)
Rotational constants (GHz): 1.012, 0.353, 0.298

C[S@](=O)[C@@H](CN)CC(C)(C)C, C8H19NOS

Harmonic vibrations (cm^-1): 45, 71, 81, 151, 183, 200, 220, 230, 241, 244, 278, 282, 299, 314, 346, 348, 374, 382, 410, 458, 485, 563, 631, 698, 760, 870, 913, 932, 939, 950, 953, 956, 960, 977, 1031, 1051, 1073, 1084, 1096, 1137, 1165, 1192, 1233, 1267, 1279, 1294, 1327, 1342, 1373, 1387, 1403, 1404, 1423, 1432, 1460, 1479, 1483, 1486, 1490, 1490, 1493, 1514, 1514, 1523, 1653, 3006, 3014, 3023, 3024, 3028, 3043, 3047, 3069, 3083, 3094, 3099, 3102, 3103, 3105, 3110, 3145, 3169, 3490, 3585
Zero-point energy: 168.2 kcal/mol
Entropy at 298.15 K (vibrations below 60 cm^-1 counted as 60): 483.1 J/(mol K)
Rotational constants (GHz): 1.466, 0.587, 0.523

C=C[C@H](OC/C=C\[SiH3])c1ccc([N+](=O)[O-])cc1, C12H15NO3Si

Harmonic vibrations (cm^-1): 27, 28, 41, 55, 66, 75, 106, 123, 152, 161, 203, 243, 263, 295, 315, 340, 352, 405, 418, 460, 494, 532, 562, 594, 611, 632, 637, 673, 711, 723, 727, 771, 813, 835, 857, 871, 882, 937, 946, 957, 977, 985, 992, 999, 1005, 1005, 1020, 1034, 1047, 1054, 1100, 1120, 1133, 1148, 1194, 1220, 1229, 1266, 1308, 1323, 1337, 1343, 1377, 1387, 1389, 1431, 1449, 1456, 1507, 1533, 1587, 1650, 1656, 1664, 1694, 2226, 2251, 2262, 2968, 2976, 3007, 3124, 3147, 3152, 3172, 3182, 3197, 3234, 3235, 3245
Zero-point energy: 154.2 kcal/mol
Entropy at 298.15 K (vibrations below 60 cm^-1 counted as 60): 563.5 J/(mol K)
Rotational constants (GHz): 0.758, 0.208, 0.193

C=CCC(=O)N(C)CC=C, C8H13NO

Harmonic vibrations (cm^-1): 60, 62, 74, 109, 120, 128, 158, 195, 318, 327, 403, 446, 476, 532, 562, 567, 632, 743, 807, 915, 928, 938, 947, 968, 984, 1011, 1020, 1024, 1079, 1095, 1142, 1159, 1209, 1275, 1310, 1323, 1327, 1359, 1397, 1436, 1447, 1453, 1468, 1489, 1505, 1513, 1534, 1691, 1695, 1722, 3030, 3036, 3050, 3089, 3093, 3100, 3145, 3146, 3157, 3158, 3172, 3239, 3243
Zero-point energy: 124.0 kcal/mol
Entropy at 298.15 K (vibrations below 60 cm^-1 counted as 60): 445.5 J/(mol K)
Rotational constants (GHz): 1.791, 1.014, 0.869